Calculated bond dissociation enthalpy by substituent (gas phase, 298.15 K, from a machine-learned potential, ±0.5 kcal/mol)

substituent	molecule	product	bond dissociation enthalpy (kcal/mol)
tert-butyl	CC(C)(C)c1cc(O)no1	CC(C)(C)c1[c]c(O)no1 + [H]	122.0
vinyl	C=Cc1cc(O)no1	C=Cc1[c]c(O)no1 + [H]	122.3
dimethylamino	CN(C)c1cc(O)no1	CN(C)c1[c]c(O)no1 + [H]	122.4
methoxy	COc1cc(O)no1	COc1[c]c(O)no1 + [H]	122.8
amino	Nc1cc(O)no1	Nc1[c]c(O)no1 + [H]	122.8
ethynyl	C#Cc1cc(O)no1	C#Cc1[c]c(O)no1 + [H]	122.9
bromo	Oc1cc(Br)on1	Oc1[c]c(Br)on1 + [H]	123.4
chloro	Oc1cc(Cl)on1	Oc1[c]c(Cl)on1 + [H]	123.5
carboxy	O=C(O)c1cc(O)no1	O=C(O)c1[c]c(O)no1 + [H]	123.5
trifluoromethyl	Oc1cc(C(F)(F)F)on1	Oc1[c]c(C(F)(F)F)on1 + [H]	123.5
acetamido	CC(=O)Nc1cc(O)no1	CC(=O)Nc1[c]c(O)no1 + [H]	123.7
fluoro	Oc1cc(F)on1	Oc1[c]c(F)on1 + [H]	124.0